Reaction enthalpies from bond strengths (computed, gas phase, 298.15 K, bond dissociation enthalpies in kcal/mol, ±0.5 kcal/mol):

Brc1cccnn1 + hydrogen chloride (Cl) → Clc1cnnc(Br)c1 + hydrogen ([H][H]); broken C-H in Brc1cccnn1 111.7, Cl-H in hydrogen chloride (Cl) 103.0; formed C-Cl in Clc1cnnc(Br)c1 94.2, H-H in hydrogen ([H][H]) 104.1; ΔH 214.7 - 198.3 = 16.4 kcal/mol